Relaxed molecules: calculated positions (bohr); atoms in the order of the SMILES, hydrogens last

24
C12H11N
C -6.562 -2.762 3.807
C -4.496 -2.100 1.976
C -4.282 -3.331 -0.338
C -2.401 -2.677 -2.051
C -0.676 -0.768 -1.488
C 1.297 -0.122 -3.332
C 3.014 1.643 -3.022
C 4.724 3.388 -2.673
C 7.255 2.842 -1.467
C 7.619 4.333 0.837
N 7.870 5.531 2.646
C -0.877 0.469 0.839
C -2.755 -0.193 2.536
H -7.274 -4.660 3.465
H -5.891 -2.659 5.750
H -8.145 -1.454 3.624
H -5.601 -4.823 -0.809
H -2.264 -3.661 -3.838
H 1.317 -1.193 -5.080
H 4.363 5.318 -3.255
H 8.785 3.298 -2.769
H 7.401 0.846 -0.994
H 0.453 1.950 1.310
H -2.876 0.779 4.331

Bonds of each atom but hydrogen, with their lengths:
C1: C2 2.839, H14 2.056, H15 2.058, H16 2.062
C2: C1 2.839, C3 2.630, C13 2.642
C3: C2 2.630, C4 2.627, H17 2.046
C4: C3 2.627, C5 2.634, H18 2.045
C5: C4 2.634, C6 2.777, C12 2.643
C6: C5 2.777, C7 2.482, H19 2.050
C7: C6 2.482, C8 2.468
C8: C7 2.468, C9 2.856, H20 2.048
C9: C8 2.856, C10 2.768, H21 2.060, H22 2.056
C10: C9 2.768, N11 2.184
N11: C10 2.184
C12: C5 2.643, C13 2.616, H23 2.046
C13: C2 2.642, C12 2.616, H24 2.045

Double bonds: C6=C7, C7=C8
Triple bond: C10#N11
Aromatic bonds: C2:C3, C2:C13, C3:C4, C4:C5, C5:C12, C12:C13

SMILES: Cc1ccc(C=C=CCC#N)cc1

---

21
C7H13N
C -2.068 2.826 3.887
N -2.590 1.821 1.392
C -4.643 0.027 1.346
C -0.457 1.188 0.001
C -0.190 -0.761 -1.599
C 2.123 -1.167 -3.130
C 3.987 -3.182 -2.374
C 4.679 -0.433 -2.143
H -0.581 4.241 3.757
H -3.761 3.726 4.634
H -1.460 1.359 5.220
H -4.110 -1.804 2.169
H -6.225 0.794 2.412
H -5.255 -0.287 -0.592
H 1.094 2.502 0.250
H -1.714 -2.099 -1.866
H 1.883 -0.955 -5.152
H 4.876 -4.280 -3.846
H 3.595 -4.191 -0.645
H 6.035 0.328 -3.463
H 4.782 0.345 -0.259

Bonds of each atom but hydrogen, with their lengths:
C1: N2 2.740, H9 2.057, H10 2.058, H11 2.073
N2: C1 2.740, C3 2.727, C4 2.624
C3: N2 2.727, H12 2.077, H13 2.056, H14 2.056
C4: N2 2.624, C5 2.536, H15 2.048
C5: C4 2.536, C6 2.803, H16 2.046
C6: C5 2.803, C7 2.847, C8 2.837, H17 2.047
C7: C6 2.847, C8 2.844, H18 2.040, H19 2.040
C8: C6 2.837, C7 2.844, H20 2.040, H21 2.041

Double bond: C4=C5

SMILES: CN(C)/C=C/C1CC1